## Conformers (calculated, isolated molecules, atoms numbered as in the SMILES, hydrogens last, ±0.4 kJ/mol)

### ClCC1=CCC[C@@H]1[C@H]1CO1

| conformer | shape | ΔE (kJ/mol) |
| --- | --- | --- |
| 1 | Cl1-C2-C3-C4 -115°; C6-C7-C8-C9 105° | 0.0 |
| 2 | Cl1-C2-C3-C4 0°; C6-C7-C8-C9 98° | 1.7 |
| 3 | Cl1-C2-C3-C4 101°; C6-C7-C8-C9 95° | 3.9 |
| 4 | Cl1-C2-C3-C4 -121°; C6-C7-C8-C9 -27° | 5.2 |
| 5 | Cl1-C2-C3-C4 -2°; C6-C7-C8-C9 -25° | 9.1 |

### ClCC1=CCC[C@@H]1c1ccncc1

| conformer | shape | ΔE (kJ/mol) |
| --- | --- | --- |
| 1 | Cl1-C2-C3-C4 -115°; C6-C7-C8-C9 -60° | 0.0 |
| 2 | Cl1-C2-C3-C4 -121°; C6-C7-C8-C9 -50° | 1.2 |
| 3 | Cl1-C2-C3-C4 1°; C6-C7-C8-C9 116° | 4.8 |
| 4 | Cl1-C2-C3-C4 1°; C6-C7-C8-C9 -78° | 4.9 |
| 5 | Cl1-C2-C3-C4 120°; C6-C7-C8-C9 105° | 8.3 |

### ClC[C@@H]1CCC=C1Oc1ccccc1

| conformer | shape | ΔE (kJ/mol) |
| --- | --- | --- |
| 1 | Cl1-C2-C3-C4 56°; C6-C7-O8-C9 -13°; C7-O8-C9-C10 113° | 0.0 |
| 2 | Cl1-C2-C3-C4 -66°; C6-C7-O8-C9 5°; C7-O8-C9-C10 -103° | 2.3 |
| 3 | Cl1-C2-C3-C4 -64°; C6-C7-O8-C9 -3°; C7-O8-C9-C10 110° | 2.4 |
| 4 | Cl1-C2-C3-C4 -64°; C6-C7-O8-C9 128°; C7-O8-C9-C10 150° | 5.8 |

### ClC[C@@H]1CCC=C1c1ccccc1

| conformer | shape | ΔE (kJ/mol) |
| --- | --- | --- |
| 1 | Cl1-C2-C3-C4 -70°; C6-C7-C8-C9 160° | 0.0 |
| 2 | Cl1-C2-C3-C4 63°; C6-C7-C8-C9 140° | 3.0 |
| 3 | Cl1-C2-C3-C4 -180°; C6-C7-C8-C9 147° | 9.4 |
| 4 | Cl1-C2-C3-C4 -161°; C6-C7-C8-C9 129° | 13.6 |

### Clc1ccc([C@@H]2CCC=C2[C@H]2CO2)cc1

| conformer | shape | ΔE (kJ/mol) |
| --- | --- | --- |
| 1 | C4-C5-C6-C7 66°; C9-C10-C11-C12 -69° | 0.0 |
| 2 | C4-C5-C6-C7 69°; C9-C10-C11-C12 -71° | 0.8 |
| 3 | C4-C5-C6-C7 61°; C9-C10-C11-C12 -70° | 1.1 |
| 4 | C4-C5-C6-C7 -106°; C9-C10-C11-C12 157° | 2.3 |
| 5 | C4-C5-C6-C7 -126°; C9-C10-C11-C12 41° | 5.4 |

### Clc1ccc([C@@H]2CCC=C2c2cccs2)cc1

| conformer | shape | ΔE (kJ/mol) |
| --- | --- | --- |
| 1 | C4-C5-C6-C7 81°; C9-C10-C11-C12 -173° | 0.0 |
| 2 | C4-C5-C6-C7 75°; C9-C10-C11-C12 166° | 1.0 |
| 3 | C4-C5-C6-C7 -104°; C9-C10-C11-C12 10° | 4.5 |
| 4 | C4-C5-C6-C7 72°; C9-C10-C11-C12 -2° | 4.8 |
| 5 | C4-C5-C6-C7 -106°; C9-C10-C11-C12 -27° | 5.3 |